**Bond lengths and angles (computed, isolated molecules, atoms numbered as in the SMILES, hydrogens last)**

CC(C)(CO)[C@H]1CCCCC[C@H]1C(=O)Cc1cnnnc1:

bond: length (Å)
- C1-C2: 1.532
- C2-C3: 1.533
- C2-C4: 1.532
- C4-O5: 1.425
- C2-C6: 1.566
- C6-C7: 1.532
- C7-C8: 1.529
- C8-C9: 1.528
- C9-C10: 1.533
- C10-C11: 1.528
- C11-C12: 1.546
- C12-C13: 1.510
- C13=O14: 1.211
- C13-C15: 1.533
- C15-C16: 1.492
- C16:C17: 1.386
- C17:N18: 1.334
- N18:N19: 1.323
- N19:N20: 1.322
- N20:C21: 1.336
- C12-C6: 1.542
- C21:C16: 1.383

angle: value (degrees)
- C1-C2-C3: 108.3
- C1-C2-C4: 105.5
- C1-C2-C6: 108.1
- C3-C2-C4: 108.2
- C3-C2-C6: 113.8
- C4-C2-C6: 112.6
- C2-C4-O5: 114.7
- C2-C6-C7: 111.1
- C2-C6-C12: 115.0
- C7-C6-C12: 116.0
- C6-C7-C8: 116.8
- C7-C8-C9: 113.1
- C8-C9-C10: 115.2
- C9-C10-C11: 116.4

CC(C)(CO)[C@H]1CCCCC[C@@H]1C(=O)Cc1cnnnc1:

bond: length (Å)
- C1-C2: 1.528
- C2-C3: 1.534
- C2-C4: 1.531
- C4-O5: 1.427
- C2-C6: 1.563
- C6-C7: 1.542
- C7-C8: 1.537
- C8-C9: 1.524
- C9-C10: 1.521
- C10-C11: 1.527
- C11-C12: 1.554
- C12-C13: 1.515
- C13=O14: 1.208
- C13-C15: 1.539
- C15-C16: 1.496
- C16:C17: 1.385
- C17:N18: 1.334
- N18:N19: 1.324
- N19:N20: 1.322
- N20:C21: 1.335
- C12-C6: 1.542
- C21:C16: 1.385

angle: value (degrees)
- C1-C2-C3: 106.5
- C1-C2-C4: 108.4
- C1-C2-C6: 112.5
- C3-C2-C4: 106.6
- C3-C2-C6: 108.8
- C4-C2-C6: 113.6
- C2-C4-O5: 114.2
- C2-C6-C7: 111.8
- C2-C6-C12: 115.6
- C7-C6-C12: 111.3
- C6-C7-C8: 117.4
- C7-C8-C9: 112.9
- C8-C9-C10: 113.9
- C9-C10-C11: 114.9

CC(=O)C[C@H](O)/C=C/C(=O)C(C)(C)C:

bond: length (Å)
- C1-C2: 1.503
- C2=O3: 1.215
- C2-C4: 1.512
- C4-C5: 1.527
- C5-O6: 1.410
- C5-C7: 1.491
- C7=C8: 1.334
- C8-C9: 1.490
- C9=O10: 1.216
- C9-C11: 1.527
- C11-C12: 1.522
- C11-C13: 1.532
- C11-C14: 1.532

angle: value (degrees)
- C1-C2-O3: 121.7
- C1-C2-C4: 116.7
- O3-C2-C4: 121.6
- C2-C4-C5: 113.0
- C4-C5-O6: 111.1
- C4-C5-C7: 110.0
- O6-C5-C7: 109.7
- C5-C7-C8: 124.5
- C7-C8-C9: 120.3
- C8-C9-O10: 121.1
- C8-C9-C11: 117.3
- O10-C9-C11: 121.7
- C9-C11-C12: 109.6
- C9-C11-C13: 108.9

Nc1ccc([C@](N)(O)COc2ccccc2)cc1:

bond: length (Å)
- N1-C2: 1.397
- C2:C3: 1.396
- C3:C4: 1.388
- C4:C5: 1.394
- C5-C6: 1.513
- C6-N7: 1.444
- C6-O8: 1.425
- C6-C9: 1.524
- C9-O10: 1.422
- O10-C11: 1.365
- C11:C12: 1.395
- C12:C13: 1.385
- C13:C14: 1.394
- C14:C15: 1.386
- C15:C16: 1.395
- C5:C17: 1.394
- C17:C18: 1.388
- C18:C2: 1.395
- C16:C11: 1.391

angle: value (degrees)
- N1-C2-C3: 120.6
- N1-C2-C18: 120.7
- C3-C2-C18: 118.6
- C2-C3-C4: 120.7
- C3-C4-C5: 120.8
- C4-C5-C6: 121.1
- C4-C5-C17: 118.5
- C6-C5-C17: 120.4
- C5-C6-N7: 110.3
- C5-C6-O8: 107.4
- C5-C6-C9: 108.9
- N7-C6-O8: 113.5
- N7-C6-C9: 108.1
- O8-C6-C9: 108.5